Distorted molecules, calculated positions (Å) and forces (eV/Å, ±0.009). Atoms in the order of the SMILES, hydrogens last

OCCC/C=C/c1ccco1

Energy above the relaxed shape: 5.808 eV

23
positions, forces
O -1.866 -0.531 1.761 -1.545 -2.177 0.631
C -2.056 -1.833 1.127 -1.224 2.990 1.180
C -0.871 -2.525 0.935 7.126 -8.470 1.068
C 0.094 -2.195 -0.209 -5.868 -3.750 -3.002
C 0.633 -0.981 -0.057 -1.468 9.530 -6.468
C 0.268 0.183 -0.893 2.703 -0.546 1.322
C 0.912 1.602 -0.853 -1.687 -5.786 4.050
C 0.678 2.710 -1.503 -3.540 -1.428 -5.880
C 1.337 3.715 -0.960 1.524 0.199 3.080
C 1.819 3.164 0.188 5.004 11.591 2.436
O 1.565 2.028 0.382 -2.359 -10.663 -0.965
H -1.332 -0.132 1.128 1.493 1.744 -1.353
H -2.659 -2.408 1.719 -1.703 -1.009 1.865
H -2.562 -1.758 0.211 -0.810 0.576 -1.527
H -0.087 -2.783 1.957 -2.563 1.435 -2.472
H -1.010 -3.807 0.690 -0.533 3.502 0.734
H 0.786 -2.934 -0.409 1.598 -1.884 0.350
H -0.570 -2.313 -1.274 1.506 0.771 2.581
H 1.087 -0.583 0.714 2.794 0.775 4.280
H -0.296 0.149 -1.824 -0.155 -0.675 0.219
H 0.037 2.758 -2.424 0.939 -0.140 1.035
H 1.345 4.638 -1.308 0.416 3.991 -1.070
H 2.506 3.628 1.042 -1.649 -0.577 -2.094

C[Si](C)(C)CC(=O)OC(=O)CF

Energy above the relaxed shape: 0.258 eV

25
positions, forces
C 0.089 0.278 3.171 -3.140 0.645 0.303
Si 0.328 0.135 1.364 -0.586 -0.074 -0.622
C 0.980 -1.544 0.910 0.393 0.357 -0.573
C 1.391 1.495 0.732 0.858 -0.066 0.499
C -1.412 0.344 0.593 0.123 1.635 -0.492
C -1.382 0.440 -0.896 0.200 0.744 -0.370
O -1.284 1.446 -1.574 -0.134 -1.302 0.733
O -1.484 -0.828 -1.460 -0.135 0.190 -0.411
C -1.245 -0.942 -2.827 0.806 0.671 0.783
O -1.988 -1.496 -3.558 -0.580 -0.373 -0.247
C 0.078 -0.382 -3.296 0.295 1.160 -0.707
F 1.005 -0.225 -2.290 -0.135 -0.101 0.239
H 0.976 0.189 3.689 1.996 -0.014 1.179
H -0.426 1.242 3.458 0.759 -0.781 -0.363
H -0.592 -0.495 3.586 0.383 0.199 -0.412
H 1.947 -1.703 1.390 -0.009 -0.069 -0.032
H 0.306 -2.326 1.223 -0.211 -0.293 0.077
H 1.124 -1.603 -0.183 -0.053 -0.066 0.478
H 1.523 1.457 -0.336 0.097 -0.071 -0.408
H 2.381 1.438 1.218 -0.229 -0.063 -0.285
H 1.009 2.469 0.984 -0.356 0.415 0.100
H -2.004 -0.498 0.870 -0.558 -0.530 0.336
H -1.862 1.315 0.949 0.448 -1.070 -0.154
H -0.062 0.621 -3.774 -0.172 -0.872 0.451
H 0.502 -1.049 -4.034 -0.059 -0.265 -0.100